A distorted molecule, calculated positions (Å), displacements from the relaxed shape (Å), forces (eV/Å, ±0.009) and work on the way back, half of force times distance (eV). Atoms in the order of the SMILES, hydrogens last

CP(C)c1cccc(/C=C\CO)c1

C1: at (2.949, 1.056, -0.272); moved by (-0.021, -0.033, 0.010); force (0.805, 0.706, -1.629); work (0.028)
P2: at (1.618, 2.276, -0.021); moved by (0.042, 0.016, 0.000); force (-1.033, -0.740, 0.007); work (0.028)
C3: at (0.804, 2.202, -1.716); moved by (-0.014, 0.034, -0.023); force (0.715, -1.821, 0.931); work (0.047)
C4: at (0.453, 1.141, 0.914); moved by (0.018, -0.039, -0.011); force (-0.135, 1.229, 0.356); work (0.027)
C5: at (-0.031, 1.604, 2.164); moved by (-0.023, 0.000, -0.013); force (0.945, 0.400, -0.884); work (0.005)
C6: at (-0.873, 0.827, 2.917); moved by (-0.022, 0.029, -0.022); force (-0.332, -1.605, 0.824); work (0.029)
C7: at (-1.247, -0.466, 2.481); moved by (0.024, -0.037, 0.035); force (2.279, 3.539, -2.421); work (0.080)
C8: at (-0.845, -0.837, 1.189); moved by (0.018, 0.028, 0.009); force (-0.982, -1.992, 0.088); work (0.036)
C9: at (-1.334, -2.138, 0.659); moved by (0.004, 0.026, -0.021); force (0.236, -0.125, 1.421); work (0.016)
C10: at (-1.611, -2.465, -0.598); moved by (0.004, 0.025, -0.007); force (-0.229, -0.762, 0.194); work (0.011)
C11: at (-1.508, -1.565, -1.750); moved by (0.025, 0.006, 0.022); force (-1.099, -1.397, -2.597); work (0.046)
O12: at (-0.232, -1.547, -2.379); moved by (0.014, 0.010, 0.021); force (0.744, -0.892, -0.240); work (0.002)
C13: at (0.009, -0.088, 0.417); moved by (0.003, -0.029, -0.025); force (0.103, 2.250, 2.414); work (0.063)
H14: at (3.472, 0.855, 0.634); moved by (0.005, -0.043, -0.035); force (0.196, -0.212, 0.817); work (0.009)
H15: at (3.701, 1.558, -0.938); moved by (0.010, 0.013, 0.021); force (-0.562, -0.544, 0.378); work (0.002)
H16: at (2.627, 0.126, -0.746); moved by (-0.009, -0.016, -0.039); force (-0.015, 0.115, 0.088); work (0.003)
H17: at (1.465, 2.655, -2.415); moved by (-0.009, -0.027, -0.018); force (0.430, 0.635, -0.617); work (0.005)
H18: at (0.676, 1.141, -2.044); moved by (0.007, -0.003, -0.007); force (-0.063, 0.732, 0.287); work (0.002)
H19: at (-0.138, 2.694, -1.675); moved by (0.002, 0.008, 0.011); force (-0.686, 0.449, -0.073); work (-0.001)
H20: at (0.325, 2.561, 2.564); moved by (0.006, -0.002, 0.005); force (-0.199, -0.354, -0.304); work (0.001)
H21: at (-1.140, 1.137, 3.920); moved by (0.038, 0.010, 0.005); force (-0.175, 0.116, -0.128); work (0.003)
H22: at (-1.892, -1.027, 3.006); moved by (0.036, 0.027, -0.032); force (-1.990, -2.002, 1.813); work (0.092)
H23: at (-1.479, -2.924, 1.419); moved by (0.023, -0.003, -0.021); force (-0.010, 0.431, -0.323); work (-0.003)
H24: at (-1.969, -3.478, -0.755); moved by (-0.017, 0.024, 0.032); force (0.066, 0.061, -0.186); work (0.003)
H25: at (-2.282, -1.841, -2.560); moved by (0.014, 0.004, -0.056); force (0.906, 0.271, 1.262); work (0.028)
H26: at (-1.720, -0.578, -1.477); moved by (-0.007, -0.036, -0.009); force (-0.131, 1.545, 0.438); work (0.029)
H27: at (0.033, -2.467, -2.604); moved by (0.033, -0.003, -0.010); force (-0.427, 1.051, 0.322); work (0.010)
H28: at (0.408, -0.416, -0.461); moved by (0.039, 0.008, 0.048); force (0.642, -1.083, -2.244); work (0.046)

Sum of the work: 0.648 eV. Energy above the relaxed shape: 0.635 eV